Bond lengths and angles, computed (isolated molecules, atoms numbered as in the SMILES, hydrogens last):

CS(=O)(=O)[C@@H]1C[C@@H]2[C@@H](S(=O)(=O)CC(F)(F)F)[C@@H](N)CC[C@@H]2S1

bond: length (Å)
C1-S2: 1.764
S2=O3: 1.436
S2=O4: 1.436
S2-C5: 1.798
C5-C6: 1.538
C6-C7: 1.530
C7-C8: 1.533
C8-S9: 1.812
S9=O10: 1.437
S9=O11: 1.432
S9-C12: 1.792
C12-C13: 1.510
C13-F14: 1.327
C13-F15: 1.338
C13-F16: 1.340
C8-C17: 1.540
C17-N18: 1.465
C17-C19: 1.527
C19-C20: 1.525
C20-C21: 1.524
C21-S22: 1.818
S22-C5: 1.816
C21-C7: 1.530

angle: value (degrees)
C1-S2-O3: 108.6
C1-S2-O4: 108.3
C1-S2-C5: 104.2
O3-S2-O4: 119.5
O3-S2-C5: 106.3
O4-S2-C5: 108.9
S2-C5-C6: 108.2
S2-C5-S22: 113.4
C6-C5-S22: 108.4
C5-C6-C7: 106.9
C6-C7-C8: 112.1
C6-C7-C21: 106.4
C8-C7-C21: 113.5
C7-C8-S9: 109.4

CS(=O)(=O)[C@@H]1C[C@@H]2[C@@H](S(=O)(=O)CC(F)(F)F)[C@H](N)CC[C@@H]2S1

bond: length (Å)
C1-S2: 1.767
S2=O3: 1.432
S2=O4: 1.439
S2-C5: 1.798
C5-C6: 1.538
C6-C7: 1.536
C7-C8: 1.538
C8-S9: 1.812
S9=O10: 1.435
S9=O11: 1.436
S9-C12: 1.791
C12-C13: 1.509
C13-F14: 1.340
C13-F15: 1.333
C13-F16: 1.332
C8-C17: 1.539
C17-N18: 1.463
C17-C19: 1.520
C19-C20: 1.518
C20-C21: 1.521
C21-S22: 1.827
S22-C5: 1.813
C21-C7: 1.534

angle: value (degrees)
C1-S2-O3: 108.5
C1-S2-O4: 107.3
C1-S2-C5: 102.7
O3-S2-O4: 119.7
O3-S2-C5: 107.4
O4-S2-C5: 109.9
S2-C5-C6: 114.2
S2-C5-S22: 108.8
C6-C5-S22: 108.2
C5-C6-C7: 109.7
C6-C7-C8: 115.9
C6-C7-C21: 103.6
C8-C7-C21: 111.0
C7-C8-S9: 110.9

CS(=O)(=O)[C@@H]1C[C@@H]2[C@@H](CCN1)CN[C@@H]2OC(F)(F)F

bond: length (Å)
C1-S2: 1.765
S2=O3: 1.437
S2=O4: 1.435
S2-C5: 1.801
C5-C6: 1.538
C6-C7: 1.521
C7-C8: 1.542
C8-C9: 1.523
C9-C10: 1.526
C10-N11: 1.458
C8-C12: 1.545
C12-N13: 1.467
N13-C14: 1.413
C14-O15: 1.479
O15-C16: 1.330
C16-F17: 1.322
C16-F18: 1.347
C16-F19: 1.339
N11-C5: 1.442
C14-C7: 1.521

angle: value (degrees)
C1-S2-O3: 108.2
C1-S2-O4: 108.6
C1-S2-C5: 104.1
O3-S2-O4: 119.8
O3-S2-C5: 107.1
O4-S2-C5: 108.0
S2-C5-C6: 106.8
S2-C5-N11: 107.4
C6-C5-N11: 119.0
C5-C6-C7: 112.1
C6-C7-C8: 116.8
C6-C7-C14: 115.0
C8-C7-C14: 102.7
C7-C8-C9: 112.4

CS(=O)(=O)[C@@H]1C[C@@H]2[C@H](CCN1)CN[C@H]2OC(F)(F)F

bond: length (Å)
C1-S2: 1.764
S2=O3: 1.438
S2=O4: 1.435
S2-C5: 1.799
C5-C6: 1.549
C6-C7: 1.526
C7-C8: 1.563
C8-C9: 1.525
C9-C10: 1.530
C10-N11: 1.460
C8-C12: 1.544
C12-N13: 1.462
N13-C14: 1.413
C14-O15: 1.481
O15-C16: 1.330
C16-F17: 1.339
C16-F18: 1.349
C16-F19: 1.322
N11-C5: 1.445
C14-C7: 1.522

angle: value (degrees)
C1-S2-O3: 108.5
C1-S2-O4: 108.4
C1-S2-C5: 104.3
O3-S2-O4: 119.7
O3-S2-C5: 106.6
O4-S2-C5: 108.3
S2-C5-C6: 107.5
S2-C5-N11: 106.1
C6-C5-N11: 117.8
C5-C6-C7: 112.7
C6-C7-C8: 114.6
C6-C7-C14: 109.7
C8-C7-C14: 103.1
C7-C8-C9: 114.5

CS(=O)(=O)[C@@H]1C[C@@H]2C[C@@H](C(=O)Oc3cc[nH]c3)[C@]23CCCC[C@@H]13

bond: length (Å)
C1-S2: 1.767
S2=O3: 1.437
S2=O4: 1.436
S2-C5: 1.780
C5-C6: 1.579
C6-C7: 1.520
C7-C8: 1.546
C8-C9: 1.590
C9-C10: 1.502
C10=O11: 1.205
C10-O12: 1.348
O12-C13: 1.381
C13:C14: 1.416
C14:C15: 1.372
C15:N16: 1.365
N16:C17: 1.373
C9-C18: 1.582
C18-C19: 1.535
C19-C20: 1.547
C20-C21: 1.542
C21-C22: 1.543
C22-C23: 1.516
C23-C5: 1.547
C18-C7: 1.513
C17:C13: 1.375
C23-C18: 1.549

angle: value (degrees)
C1-S2-O3: 108.0
C1-S2-O4: 107.2
C1-S2-C5: 105.0
O3-S2-O4: 119.6
O3-S2-C5: 108.9
O4-S2-C5: 107.3
S2-C5-C6: 108.8
S2-C5-C23: 114.4
C6-C5-C23: 103.3
C5-C6-C7: 94.3
C6-C7-C8: 152.0
C6-C7-C18: 107.5
C8-C7-C18: 89.6
C7-C8-C9: 83.4

CS(=O)(=O)[C@@H]1C[C@@H]2C[C@H](C(=O)Oc3cc[nH]c3)[C@@]23CCCC[C@@H]13

bond: length (Å)
C1-S2: 1.769
S2=O3: 1.436
S2=O4: 1.436
S2-C5: 1.778
C5-C6: 1.540
C6-C7: 1.535
C7-C8: 1.550
C8-C9: 1.540
C9-C10: 1.496
C10=O11: 1.205
C10-O12: 1.350
O12-C13: 1.381
C13:C14: 1.416
C14:C15: 1.372
C15:N16: 1.365
N16:C17: 1.373
C9-C18: 1.566
C18-C19: 1.518
C19-C20: 1.524
C20-C21: 1.524
C21-C22: 1.524
C22-C23: 1.527
C23-C5: 1.538
C18-C7: 1.548
C17:C13: 1.376
C23-C18: 1.543

angle: value (degrees)
C1-S2-O3: 107.5
C1-S2-O4: 107.7
C1-S2-C5: 105.4
O3-S2-O4: 119.5
O3-S2-C5: 108.3
O4-S2-C5: 107.6
S2-C5-C6: 113.4
S2-C5-C23: 116.0
C6-C5-C23: 104.5
C5-C6-C7: 103.8
C6-C7-C8: 119.8
C6-C7-C18: 108.0
C8-C7-C18: 88.8
C7-C8-C9: 89.5